**Reaction energies (calculated, isolated molecules, 298.15 K, ±3 kJ/mol)**

reaction: reaction enthalpy (kJ/mol)
CC(=O)C(C)CCl -> C=C(C)C(C)=O + hydrogen chloride, Cl: 47
O=C(C[N+](=O)[O-])NCO + chlorine, ClCl -> O=C(C[N+](=O)[O-])NC(O)Cl + hydrogen chloride, Cl: -126
C#CCC=Cc1cccc(N)c1 + water, O -> C#CCCC(O)c1cccc(N)c1: -39
C=Cc1cnccc1[N+](=O)[O-] + hydrogen chloride, Cl -> O=[N+]([O-])c1ccncc1CCCl: -60
N#CCN1C=CC=CC1 + ethylene, C=C -> N#CCN1CC2C=CC1CC2: -120